Isomers (calculated, isolated molecules, 298.15 K):

C13H15N5O4S2 (±0.015 eV):

isomer: relative enthalpy (eV)
- O=S(=O)(c1cncs1)[C@@H]1C[C@](CCO)(/N=N/c2ccncn2)CO1: 0.062
- O=S(=O)(c1cncs1)[C@@H]1C[C@@](CCO)(/N=N/c2ccncn2)CO1: 0.000

C9H19N3O (±0.02 eV):

- NN[C@@]12CCCN[C@H]1CCCCO2: 2.090
- CC(C)(CC(=O)CN)C1CNNC1: 2.047
- NC[C@@H]1CO[C@@H]2CC[C@@H](N)[C@@H]2CN1: 1.485
- CN(CC(N)=O)[C@@H]1CCCCNC1: 1.002
- NC[C@@H]1CCN[C@@H]2CO[C@@H](N)C[C@@H]12: 0.927
- CC(=O)[C@@]1(N)[C@H](N)CCN1C(C)C: 0.918
- CN(C)CN[C@@H]1CC[C@H](C(N)=O)C1: 0.764
- CN[C@@H]1CC[C@](C)(N)[C@H](C(N)=O)C1: 0.000

C9H16O2S (±0.01 eV):

- CC[C@@H]1C=CCC[C@@H]1S(C)(=O)=O: 0.021
- CC[C@@H]1C=CCC[C@H]1S(C)(=O)=O: 0.000

C13H18OSi (±0.03 eV):

- C=C[C@@H](Cc1ccccc1)OC/C=C/[SiH3]: 2.613
- COc1ccc(C2=C[C@@H]2[Si](C)(C)C)cc1: 2.489
- COc1ccc([C@@H]2CCC=C[C@H]2[SiH3])cc1: 1.814
- COc1ccc(C=C=C[Si](C)(C)C)cc1: 1.494
- C[Si](C)(C)CC(=O)/C=C/c1ccccc1: 0.000

C10H14N6O4S (±0.013 eV):

- C[C@@H](O[C@@](C)(CCc1nnsn1)c1oncc1N)[N+](=O)[O-]: 0.079
- C[C@@H](O[C@](C)(CCc1nnsn1)c1oncc1N)[N+](=O)[O-]: 0.000

C17H16N2O (±0.013 eV):

- C=Cc1nc(N)ccc1/C=C\c1ccc(C(C)=O)cc1: 0.077
- C=Cc1nc(N)ccc1/C=C/c1ccc(C(C)=O)cc1: 0.000

C13H14N4OS (±0.013 eV):

- N#C[C@@H]1NC[C@@H](C(=O)Nc2nccc3c2CC3)CS1: 0.022
- N#C[C@@H]1NC[C@H](C(=O)Nc2nccc3c2CC3)CS1: 0.000

C7H12O5 (±0.02 eV):

- O=C(OCCCO)OC[C@@H]1CO1: 1.583
- COCCOC(=O)CCC(=O)O: 0.000